## Conformers of FC(F)(F)[C@@]1(/N=N/[C@H]2CC[C@@H]3CCCCC[C@@H]3C2)CN1 (calculated, isolated molecules, atoms numbered as in the SMILES, hydrogens last, ±0.4 kJ/mol)

conformer	shape	relative energy (kJ/mol)
1	F1-C2-C5-N6 -177°; C2-C5-N6-N7 -156°; N6-N7-C8-C9 118°; N7 on C8 equatorial; C12 on C11 equatorial; C16 on C17 axial	0.00
2	F1-C2-C5-N6 -177°; C2-C5-N6-N7 -156°; N6-N7-C8-C9 118°; N7 on C8 equatorial; C12 on C11 equatorial; C16 on C17 axial	0.28
3	F1-C2-C5-N6 63°; C2-C5-N6-N7 -155°; N6-N7-C8-C9 -121°; N7 on C8 equatorial; C12 on C11 equatorial; C16 on C17 axial	5.00